Enthalpies of isomers, computed (gas phase, 298.15 K)

C5H8FNO (±0.18 kcal/mol):

isomer: relative enthalpy (kcal/mol)
- NC(=O)C/C=C/CF: 0.0
- NC(=O)C/C=C\CF: 0.6

C12H16N3O2P (±0.8 kcal/mol):

- C[P@@](COC[C@H](O)c1ccccc1)c1nc[nH]n1: 0.0
- COc1c(P(C)C)coc1Nc1ccnnc1C: 30.3

C4H6FNO (±0.17 kcal/mol):

- CC(=O)[C@@H]1N[C@H]1F: 0.0
- CC(=O)[C@@H]1N[C@@H]1F: 3.1